Conformers, computed (gas phase, atoms numbered as in the SMILES, hydrogens last, from a machine-learned potential, ±0.1 kcal/mol)

**CCN1C[C@H](OC)CC1=O**

conformer: shape | relative energy (kcal/mol)
- 1: C1-C2-N3-C4 75°; C4-C5-O6-C7 173° | 0.00
- 2: C1-C2-N3-C4 -74°; C4-C5-O6-C7 170° | 0.19
- 3: C1-C2-N3-C4 80°; C4-C5-O6-C7 171° | 0.21
- 4: C1-C2-N3-C4 -76°; C4-C5-O6-C7 79° | 0.43
- 5: C1-C2-N3-C4 79°; C4-C5-O6-C7 79° | 0.44

**CCN1C[C@H](c2ccccc2)CC1=O**

- 1: C1-C2-N3-C4 73°; C4-C5-C6-C7 -61° | 0.00
- 2: C1-C2-N3-C4 78°; C4-C5-C6-C7 -81° | 0.07
- 3: C1-C2-N3-C4 -77°; C4-C5-C6-C7 -60° | 0.17
- 4: C1-C2-N3-C4 -77°; C4-C5-C6-C7 -55° | 0.42

**CN(C)[C@H]1CC(=O)N(C#N)C1**

conformer: shape; relative energy (kcal/mol)
- 1: C1-N2-C4-C5 -178°; 0.00
- 2: C1-N2-C4-C5 -63°; 0.90
- 3: C1-N2-C4-C5 72°; 1.08
- 4: C1-N2-C4-C5 77°; 1.88
- 5: C1-N2-C4-C5 167°; 2.46

**CN(C)[C@H]1CC(=O)N(N(C)C)C1**

conformer: shape | relative energy (kcal/mol)
- 1: C1-N2-C4-C5 61°; C6-N8-N9-C10 -68° | 0.00
- 2: C1-N2-C4-C5 171°; C6-N8-N9-C10 -60° | 1.18
- 3: C1-N2-C4-C5 -55°; C6-N8-N9-C10 -59° | 1.40
- 4: C1-N2-C4-C5 75°; C6-N8-N9-C10 -68° | 2.23
- 5: C1-N2-C4-C5 -64°; C6-N8-N9-C10 -68° | 2.65

**CN(C)[C@H]1CC(=O)N(O)C1**

- 1: C1-N2-C4-C5 -176°; C6-N8-O9-H20 -9°; hydrogen bond O9-H···O7 2.08 Å | 0.00
- 2: C1-N2-C4-C5 74°; C6-N8-O9-H20 -9°; hydrogen bond O9-H···O7 2.07 Å | 1.96
- 3: C1-N2-C4-C5 -67°; C6-N8-O9-H20 -9°; hydrogen bond O9-H···O7 2.06 Å | 2.25
- 4: C1-N2-C4-C5 -167°; C6-N8-O9-H20 10°; hydrogen bond O9-H···O7 2.07 Å | 3.41

**CN(C)[C@H]1CC(=O)N(S)C1**

- 1: C1-N2-C4-C5 -177°; C6-N8-S9-H20 80° | 0.00
- 2: C1-N2-C4-C5 -63°; C6-N8-S9-H20 0° | 2.32
- 3: C1-N2-C4-C5 71°; C6-N8-S9-H20 0° | 2.39
- 4: C1-N2-C4-C5 -177°; C6-N8-S9-H20 -84° | 3.00
- 5: C1-N2-C4-C5 76°; C6-N8-S9-H20 1° | 3.40